## Enthalpies of isomers (calculated, gas phase, 298.15 K, from a machine-learned potential, ±1 kJ/mol)

### C3H10OSi2

isomer: enthalpy above the lowest of these (kJ/mol)
- [SiH3][SiH2]C[C@H]1CO1: 26.2
- [SiH3]C[SiH2][C@H]1CO1: 0.0

### C7H15O2P

- COC[C@H](O)/C=C\P(C)C: 2.4
- COC[C@H](O)/C=C/P(C)C: 0.0